**Calculated geometry of C=C[C@H](OC/C=C/C(C)=O)c1ccc(C)cc1, C15H18O2 (isolated molecules, Å, at the energy minimum)**

Rotational constants (GHz): 0.547, 0.397, 0.265

35
C15H18O2
C 3.470 1.092 1.693
C -1.825 1.528 2.203
H -1.352 -2.186 -0.600
H -0.481 3.074 2.756
C -2.386 0.682 1.126
H -0.022 -1.979 1.309
C -0.133 -2.600 -2.290
O -1.536 -0.706 -2.019
H 3.133 2.094 1.963
H 2.797 1.398 -0.922
H -3.087 -0.074 1.460
H 3.714 0.565 2.613
H 0.078 2.079 1.388
H -1.025 -1.869 -4.047
H 1.013 0.248 -2.187
H 0.540 -3.327 -1.851
H -3.193 -0.901 -0.794
H -1.185 3.282 1.137
C -0.726 -1.629 -1.310
C 1.611 -0.604 1.524
H -1.320 1.526 -0.479
C -0.362 -2.595 -3.601
H 4.381 1.199 1.106
C -2.037 0.779 -0.160
C 0.374 -0.942 -0.524
C 2.409 0.363 0.918
H 0.115 -3.319 -4.244
C 2.180 0.657 -0.429
H -3.164 0.450 -1.940
C 1.181 0.011 -1.144
C -0.785 2.561 1.850
H 1.769 -0.848 2.567
C -2.562 -0.122 -1.234
C 0.603 -1.248 0.811
O -2.189 1.360 3.352